Distorted molecules, computed forces (eV/Å, ±0.009) and positions (Å). Atoms in the order of the SMILES, hydrogens last

## C=C(C)BCC(C)=O

Energy above the relaxed shape: 0.433 eV

atom Fx Fy Fz x y z
C1 1.377 -1.284 0.140 0.922 -2.481 -1.027
C2 1.612 2.601 0.197 -0.062 -1.667 -0.656
C3 -2.882 -0.087 1.385 -1.467 -1.948 -0.860
B4 0.196 -1.582 -0.204 0.428 -0.235 -0.142
C5 -1.816 -0.947 3.018 -0.532 0.920 0.174
C6 -0.135 -0.066 0.030 -0.066 1.779 1.353
C7 0.542 -0.888 1.853 0.997 2.802 1.008
O8 0.352 -0.001 -1.071 -0.513 1.651 2.484
H9 -1.008 0.076 -0.134 1.999 -2.260 -0.861
H10 -0.060 0.292 -0.110 0.732 -3.491 -1.404
H11 0.683 -0.614 0.549 -2.016 -1.216 -1.514
H12 0.735 0.061 -1.588 -2.013 -1.913 0.164
H13 -0.065 -0.109 -0.266 -1.634 -2.955 -1.227
H14 0.068 -0.019 -0.066 1.604 -0.078 -0.004
H15 -0.264 1.118 -1.522 -0.580 1.505 -0.690
H16 1.255 0.570 -0.703 -1.566 0.526 0.469
H17 -0.016 0.106 0.020 1.795 2.331 0.436
H18 -0.465 0.930 -0.723 0.560 3.574 0.437
H19 -0.107 -0.158 -0.805 1.379 3.207 1.971

## C=C([C@@H]1CO1)C(F)(F)F

Energy above the relaxed shape: 5.248 eV

atom Fx Fy Fz x y z
C1 -0.662 -6.199 -0.224 -0.110 1.779 0.395
C2 3.896 9.252 -1.773 -0.322 0.316 0.122
C3 -11.908 -3.155 -2.208 0.749 -0.424 -0.647
C4 -2.489 -11.479 10.942 1.856 -1.065 -0.026
O5 8.863 16.296 -10.295 1.946 -0.104 -0.685
C6 -1.349 2.469 -4.700 -1.647 -0.167 0.204
F7 -1.057 0.401 2.123 -2.474 0.657 0.758
F8 1.794 -0.548 1.383 -2.363 -0.377 -1.040
F9 -2.170 -6.145 3.109 -1.402 -1.243 0.760
H10 -0.210 0.030 -0.406 -0.725 2.364 1.060
H11 1.245 1.050 -0.044 0.899 1.989 0.213
H12 2.054 1.496 2.462 0.173 -0.986 -1.632
H13 0.714 -1.551 -0.666 1.820 -0.824 1.076
H14 1.279 -1.915 0.300 1.962 -1.990 -0.503